Bond dissociation enthalpies, computed (gas phase, 298.15 K, some bonds left out, ±0.5 kcal/mol)

**COC(=O)CCC(C)SC**

| bond | radicals formed | bond dissociation enthalpy (kcal/mol) |
| --- | --- | --- |
| C-O | methyl radical, [CH3] + CSC(C)CCC([O])=O | 87.7 |
| C-O | methoxy radical, C[O] + CSC(C)CC[C]=O | 100.5 |
| C-C | CO[C]=O + [CH2]CC(C)SC | 94.6 |
| C-C | [CH2]C(=O)OC + [CH2]C(C)SC | 85.5 |
| C-C | [CH2]CC(=O)OC + C[CH]SC | 82.8 |
| C-C | COC(=O)CC[CH]SC + methyl radical, [CH3] | 82.4 |
| C-S | C[CH]CCC(=O)OC + C[S] | 72.6 |
| C-S | COC(=O)CCC(C)[S] + methyl radical, [CH3] | 73.3 |
| C-H | [CH2]OC(=O)CCC(C)SC + hydrogen atom, [H] | 99.5 |
| C-H | COC(=O)[CH]CC(C)SC + hydrogen atom, [H] | 94.1 |
| C-H | COC(=O)C[CH]C(C)SC + hydrogen atom, [H] | 98.4 |
| C-H | COC(=O)CC[C](C)SC + hydrogen atom, [H] | 93.1 |
| C-H | [CH2]C(CCC(=O)OC)SC + hydrogen atom, [H] | 100.8 |
| C-H | [CH2]SC(C)CCC(=O)OC + hydrogen atom, [H] | 93.3 |

**CCc1ccc(C(=O)OC)s1**

| bond | radicals formed | bond dissociation enthalpy (kcal/mol) |
| --- | --- | --- |
| C-C | methyl radical, [CH3] + [CH2]c1ccc(C(=O)OC)s1 | 74.3 |
| C-C | ethyl radical, [CH2]C + COC(=O)c1cc[c]s1 | 107.3 |
| C-C | CCc1cc[c]s1 + CO[C]=O | 112.8 |
| C-O | CCc1ccc([C]=O)s1 + methoxy radical, C[O] | 98.8 |
| C-O | CCc1ccc(C([O])=O)s1 + methyl radical, [CH3] | 88.2 |
| C-H | [CH2]Cc1ccc(C(=O)OC)s1 + hydrogen atom, [H] | 101.7 |
| C-H | CCc1[c]cc(C(=O)OC)s1 + hydrogen atom, [H] | 115.7 |
| C-H | CCc1c[c]c(C(=O)OC)s1 + hydrogen atom, [H] | 116.5 |
| C-H | [CH2]OC(=O)c1ccc(CC)s1 + hydrogen atom, [H] | 99.1 |